Bonds broken and formed, computed (gas phase, 298.15 K, bond dissociation enthalpies in kcal/mol, ±0.6 kcal/mol)

NCc1cc(N)ccc1NCc1cccnc1 + Br (hydrogen bromide) → NCc1cc(N)ccc1Br + NCc1cccnc1 (3-aminomethylpyridine): ΔH 5.9 kcal/mol
  broken: C-N in NCc1cc(N)ccc1NCc1cccnc1 102.7, Br-H in Br (hydrogen bromide) 87.2
  formed: C-Br in NCc1cc(N)ccc1Br 83.8, N-H in NCc1cccnc1 (3-aminomethylpyridine) 100.2

NCc1cc[nH]c1 + ClCl (chlorine) → Cl (hydrogen chloride) + NCc1cc[nH]c1Cl: ΔH -27.8 kcal/mol
  broken: H-C in NCc1cc[nH]c1 119.8, Cl-Cl in ClCl (chlorine) 57.8
  formed: H-Cl in Cl (hydrogen chloride) 103.0, C-Cl in NCc1cc[nH]c1Cl 102.4